Computed isomers (isolated molecules, 298.15 K, ±0.3 kcal/mol)

C7H13P:

isomer                   ΔH relative to the lowest isomer listed (kcal/mol)
C=C[C@@H]1C[C@H]1P(C)C   0.4
C=C[C@@H]1C[C@@H]1P(C)C  0.0

C19H16N4:

isomer                                           ΔH relative to the lowest isomer listed (kcal/mol)
C#C[C@@H]1NCN[C@@H]1/N=N/c1ccc2c(ccc3ccccc32)c1  0.1
C#C[C@@H]1NCN[C@H]1/N=N/c1ccc2c(ccc3ccccc32)c1   0.0

C12H26BN7O3:

isomer                                                                     ΔH relative to the lowest isomer listed (kcal/mol)
CN[C@@H]1N[C@@H](B(O)O)C[C@@H]2CC[C@]3(C(N)=O)[C@H](NN)NN[C@H]3[C@H]21     10.7
CN[C@@H]1N[C@@H](B(O)O)C[C@@H]2CC[C@]3(C(N)=O)[C@@H](NN)NN[C@@H]3[C@@H]21  8.3
CN[C@@H]1N[C@@H](B(O)O)C[C@H]2CC[C@@]3(C(N)=O)[C@H](NN)NN[C@@H]3[C@H]21    2.4
CN[C@@H]1N[C@@H](B(O)O)C[C@H]2CC[C@]3(C(N)=O)[C@@H](NN)NN[C@@H]3[C@@H]21   0.0